**Electron affinities of radicals, calculated (gas phase, 298.15 K, ±0.019 eV)**

radical: anion; electron affinity (eV)
- CC(=N[O])C(N)=O: CC(=N[O-])C(N)=O; 2.330
- CC(=NO)C([NH])=O: CC(=NO)C([NH-])=O; 3.012